**Isomers of C6H14NO3P, calculated (isolated molecules, 298.15 K, from a machine-learned potential, ±2 kJ/mol)**

isomer	ΔH relative to the lowest isomer listed (kJ/mol)
CP(C)N[C@H](CCO)C(=O)O	0
COC[C@H](NP(C)C)C(=O)O	41